# Computed enthalpies of isomers (gas phase, 298.15 K)

## C9H17NO2 (±0.2 kcal/mol)

isomer: relative enthalpy (kcal/mol)
CC(=O)O[C@H]1CCC[C@@H]1N(C)C: 0.0
CC(=O)O[C@H]1CCC[C@H]1N(C)C: 0.5

## C15H16O (±0.3 kcal/mol)

CC(=O)[C@@H]1C=C[C@H](Cc2ccccc2)C=C1: 0.0
CC(=O)[C@@H]1C=C[C@@H](Cc2ccccc2)C=C1: 1.2

## C11H13N4O2P (±0.8 kcal/mol)

COc1cc(Oc2ncncc2P(C)C)ncn1: 0.0
C[P@](CC(=O)c1ncnc2nc(N)oc12)C1CC1: 8.3

## C6H7N3S (±0.5 kcal/mol)

NC(=S)Nc1ccncc1: 0.0
C1C[C@@H]2Sc3n[nH]nc3[C@H]12: 45.2
c1csc(N2CCN=N2)c1: 50.0

## C7H11N3O5 (±0.2 kcal/mol)

CC(=O)N[C@]1(C=O)OCC[C@]1(N)[N+](=O)[O-]: 0.0
CC(=O)N[C@]1(C=O)OCC[C@@]1(N)[N+](=O)[O-]: 0.7

## C9H14O2S (±0.2 kcal/mol)

C=C(C)[C@H]1C[C@H]1/C=C/S(C)(=O)=O: 0.0
C=C(C)[C@H]1C[C@@H]1/C=C/S(C)(=O)=O: 0.5
C=C(C)[C@H]1C[C@@H]1/C=C\S(C)(=O)=O: 1.8
C=C(C)[C@H]1C[C@H]1/C=C\S(C)(=O)=O: 2.1